Relaxed molecules: calculated positions (Å); atoms in the order of the SMILES, hydrogens last

## C=C(C)C[C@H](CN)CC(=O)O

atom  x (Å)   y (Å)   z (Å)
C1    -0.220  -1.618  2.137
C2    -0.677  -1.466  0.892
C3    -0.975  -2.642  0.010
C4    -0.931  -0.099  0.318
C5    -0.082  0.221   -0.921
C6    1.408   -0.024  -0.691
N7    1.933   0.784   0.419
C8    -0.404  1.624   -1.470
C9    -0.637  2.743   -0.464
O10   -1.634  3.419   -0.493
O11   0.325   2.971   0.432
H12   -0.040  -0.764  2.777
H13   -0.046  -2.600  2.559
H14   -0.816  -3.581  0.536
H15   -2.010  -2.607  -0.332
H16   -0.346  -2.642  -0.883
H17   -1.985  -0.013  0.036
H18   -0.757  0.652   1.090
H19   -0.367  -0.476  -1.713
H20   1.575   -1.092  -0.523
H21   1.951   0.256   -1.593
H22   2.943   0.819   0.384
H23   1.691   0.345   1.300
H24   -1.317  1.580   -2.059
H25   0.399   1.945   -2.139
H26   1.018   2.263   0.391

## C=C(/C=C/N)C(F)(F)F

atom  x (Å)   y (Å)   z (Å)
C1    1.914   0.322   1.188
C2    0.746   -0.067  0.658
C3    0.165   0.560   -0.517
C4    -0.987  0.207   -1.114
N5    -1.471  0.772   -2.279
C6    0.003   -1.201  1.310
F7    -0.158  -2.238  0.471
F8    0.621   -1.672  2.394
F9    -1.228  -0.828  1.697
H10   2.328   -0.153  2.061
H11   2.466   1.134   0.737
H12   0.740   1.379   -0.934
H13   -1.589  -0.606  -0.736
H14   -2.466  0.726   -2.404
H15   -1.083  1.664   -2.531

## CP(C)CC(=O)OC(=O)CCC#N

atom  x (Å)   y (Å)   z (Å)
C1    -1.313  -1.498  0.786
P2    -0.512  -2.881  -0.118
C3    -1.264  -2.646  -1.773
C4    1.201   -2.195  -0.425
C5    1.200   -0.834  -1.018
O6    1.136   -0.544  -2.172
O7    1.307   0.145   -0.015
C8    0.625   1.322   -0.161
O9    -0.349  1.456   -0.838
C10   1.248   2.401   0.686
C11   0.230   3.481   1.038
C12   -0.787  2.963   1.955
N13   -1.561  2.517   2.689
H14   -0.792  -1.311  1.724
H15   -2.328  -1.810  1.028
H16   -1.365  -0.576  0.208
H17   -1.177  -1.625  -2.141
H18   -0.797  -3.323  -2.488
H19   -2.318  -2.911  -1.700
H20   1.727   -2.200  0.526
H21   1.685   -2.880  -1.118
H22   2.062   2.834   0.102
H23   1.687   1.956   1.577
H24   0.725   4.327   1.511
H25   -0.268  3.833   0.136